**Reaction energies, calculated (gas phase, 298.15 K, machine-learned potential, ±2 kJ/mol)**

reaction                                                                  type                                                   ΔH (kJ/mol)  ΔG (kJ/mol)  log10 K
N#CC(S)CC=O + CN (methylamine) → CN=CCC(S)C#N + O (water)                 imine formation with methylamine                       -27          -22          3.8
N#CC(S)CC=O + ClCl (chlorine) → N#CC(S)C(Cl)C=O + Cl (hydrogen chloride)  chlorination of a saturated carbon                     -106         -105         18.4
N#CC(S)CC=O + C (methane) → C#N (hydrogen cyanide) + CC(S)CC=O            exchange of groups with methane                        18           17           -2.9
N#CC(S)CC=O + [H][H] (hydrogen) → N#CC(S)CCO                              hydrogenation of the C=O bond                          -79          -44          7.8
N#CC(S)CC=O + OO (hydrogen peroxide) → N#CC(S)CC(=O)O + O (water)         oxidation of the C(=O)-H group with hydrogen peroxide  -370         -365         63.9
N#CC(S)CC=O + ClCl (chlorine) → N#CC(S)(Cl)CC=O + Cl (hydrogen chloride)  chlorination of a saturated carbon                     -92          -88          15.4
N#CC(S)CC=O + C#N (hydrogen cyanide) → N#CC(O)CC(S)C#N                    addition of hydrogen cyanide to the carbonyl group     -55          -11          1.9
N#CC(S)CC=O + NO (hydroxylamine) → N#CC(S)CC=NO + O (water)               oxime formation                                        -53          -48          8.4